Relaxed molecules: calculated positions (pm); atoms in the order of the SMILES, hydrogens last

30
C13H14N2S
C 148.8 -283.9 127.0
N 164.9 -152.3 67.5
C 73.0 -64.9 83.7
C -54.2 -89.4 162.3
C -165.2 -139.7 74.2
C -157.4 -187.0 -53.8
C -283.5 -228.1 -105.5
C -384.9 -210.9 -15.9
S -327.5 -144.7 131.4
C 90.4 68.0 20.6
C 215.8 106.9 -27.6
C 234.0 229.6 -88.6
C 126.5 317.8 -104.6
N 146.4 443.6 -161.2
C 1.1 279.6 -57.4
C -16.3 156.7 4.8
H 221.1 -351.3 81.8
H 48.9 -325.6 112.6
H 169.5 -280.2 234.3
H -84.8 3.1 211.4
H -34.4 -161.7 241.4
H -64.6 -191.4 -108.9
H -298.0 -268.2 -204.7
H -489.6 -233.1 -28.3
H 298.6 38.5 -16.2
H 332.2 258.4 -123.9
H 63.7 485.0 -200.8
H 224.3 449.0 -224.6
H -83.2 346.5 -69.1
H -115.5 129.5 38.2

SMILES: C/N=C(\Cc1cccs1)c1ccc(N)cc1


32
C14H16N2
N 173.3 -188.1 371.8
C 257.4 -100.5 290.7
C 273.6 -158.3 150.4
C 142.2 -166.0 77.5
C 68.8 -284.5 73.9
C -55.5 -288.1 11.5
C -107.6 -174.1 -48.0
C -36.0 -53.9 -45.6
C -90.9 68.1 -108.4
C -227.3 97.1 -102.3
C -279.6 211.6 -160.6
C -196.3 301.4 -227.6
N -247.6 419.9 -280.9
C -59.8 273.3 -234.2
C -8.4 158.6 -175.4
C 88.5 -52.1 17.6
H 79.9 -191.5 332.8
H 164.5 -151.5 465.6
H 355.4 -94.5 338.1
H 218.6 1.8 282.2
H 343.1 -95.7 94.3
H 317.2 -257.9 158.7
H 109.3 -373.6 120.1
H -111.4 -380.6 8.3
H -203.0 -178.4 -98.7
H -293.7 30.2 -49.3
H -385.5 232.6 -152.9
H -344.8 415.0 -306.3
H -192.3 459.0 -355.5
H 6.4 341.7 -286.0
H 97.5 138.1 -183.9
H 144.1 40.8 22.1

SMILES: NCCc1cccc(-c2ccc(N)cc2)c1


27
C8H14ClNO3
C -332.4 -281.3 245.4
C -303.0 -153.3 171.5
O -388.8 -69.5 148.9
N -174.8 -136.2 131.3
C -136.3 -18.2 59.0
C 11.2 -24.9 29.3
O 83.1 -116.2 61.6
O 50.8 83.6 -37.5
C 191.5 90.0 -72.5
C 271.1 138.3 46.7
C 200.2 184.4 -190.5
C 119.3 140.4 -310.6
Cl 179.4 -14.5 -376.9
H -244.6 -344.3 257.9
H -373.0 -256.3 343.1
H -408.7 -336.1 190.7
H -103.5 -204.9 148.6
H -191.3 -8.9 -34.8
H -157.2 72.2 116.3
H 222.7 -10.3 -101.3
H 376.5 145.6 20.3
H 236.3 236.6 78.0
H 261.3 68.7 129.7
H 305.1 194.7 -218.6
H 164.3 282.9 -159.8
H 125.9 212.8 -391.2
H 15.1 124.8 -284.6

SMILES: CC(=O)NCC(=O)O[C@H](C)CCCl


20
C8H9NS2
C 5.9 -189.3 164.6
C -22.4 -64.7 109.1
C -26.1 -51.9 -29.4
C -52.7 78.8 -99.5
C -125.5 184.1 -16.3
S -7.0 276.7 87.0
C 143.5 211.2 9.5
S 102.3 155.5 -156.1
C -1.2 -166.6 -104.7
C 25.3 -286.2 -39.8
N 29.5 -299.3 93.2
H 9.7 -200.7 272.1
H -40.3 20.0 173.9
H -109.7 59.0 -190.4
H -199.4 137.5 48.7
H -175.3 254.6 -82.4
H 217.0 291.0 1.8
H 183.7 129.1 68.5
H -1.7 -162.6 -212.8
H 44.2 -376.1 -97.0

SMILES: c1cc([C@H]2CSCS2)ccn1


22
C8H11ClO2
C 254.1 -212.0 57.4
C 184.3 -97.7 62.1
C 40.3 -96.1 45.2
C -36.9 14.4 51.2
C 21.8 151.4 76.2
O 105.2 195.2 -29.4
C 32.0 220.0 -147.7
C -183.2 6.1 30.5
O -254.9 103.8 41.7
C -247.9 -126.9 -5.3
Cl -205.9 -173.6 -172.3
H 204.7 -306.7 40.7
H 361.4 -213.1 69.7
H 235.0 -3.3 76.3
H -4.9 -192.3 24.5
H -59.5 222.4 92.6
H 84.6 149.4 165.0
H -13.5 128.5 -186.6
H -46.9 293.7 -130.0
H 102.2 258.6 -221.0
H -355.4 -113.9 -1.0
H -216.6 -207.7 60.1

SMILES: C=C/C=C(\COC)C(=O)CCl


31
C13H15ClO2
C 38.2 362.3 -166.0
C 91.2 240.3 -162.6
C 72.1 145.0 -48.4
O 201.6 106.8 -4.4
C 207.4 72.1 133.7
C 134.7 -54.7 165.6
C 28.2 -61.2 245.3
C -49.5 -186.8 268.8
O -181.0 -175.9 215.8
C -11.2 26.3 -92.5
C 48.2 -82.7 -155.5
C -28.3 -190.8 -197.7
C -165.7 -188.8 -177.1
Cl -261.7 -323.2 -228.9
C -227.3 -80.5 -115.6
C -149.1 26.7 -73.8
H -20.9 400.0 -83.6
H 52.4 427.4 -251.0
H 150.6 202.8 -245.2
H 19.3 196.7 32.5
H 313.6 62.5 155.3
H 167.0 154.2 194.0
H 170.8 -144.9 117.1
H -10.6 29.1 291.5
H 3.5 -272.0 225.3
H -62.6 -205.8 375.2
H -173.0 -155.4 122.3
H 155.5 -83.8 -169.3
H 17.5 -276.0 -245.8
H -334.2 -80.8 -100.3
H -196.5 110.8 -24.8

SMILES: C=C[C@H](OC/C=C/CO)c1ccc(Cl)cc1


19
C5H10O3S
C 195.8 -202.3 -128.3
C 153.8 -77.8 -107.5
C 52.7 -39.5 -2.6
O 26.7 -149.6 77.4
O 103.4 69.3 73.5
C -74.2 11.8 -72.1
S -213.6 53.2 36.5
C -159.9 212.6 98.0
O -208.0 -41.2 152.4
H 157.1 -284.0 -69.3
H 269.7 -223.8 -204.1
H 192.1 5.1 -165.7
H -53.5 -128.9 128.9
H 177.6 33.9 123.5
H -111.5 -67.5 -136.6
H -52.9 99.8 -132.8
H -238.0 245.3 166.2
H -152.9 281.7 14.0
H -64.6 201.9 148.5

SMILES: C=CC(O)(O)C[S@](C)=O


12
C3H6O3
C -166.2 -26.0 -158.7
O -125.7 -40.7 -22.2
C -1.2 0.0 1.1
O 74.3 46.7 -80.1
O 25.5 -19.8 130.0
C 157.5 20.1 168.1
H -268.0 -63.0 -162.5
H -101.7 -84.3 -223.7
H -162.2 78.5 -188.3
H 231.7 -35.8 111.8
H 164.8 -2.2 273.9
H 171.4 126.4 150.4

SMILES: COC(=O)OC